Calculated isomers (isolated molecules, 298.15 K)

C13H18O2 (±0.7 kcal/mol)

isomer                          ΔH relative to the lowest isomer listed (kcal/mol)
CC(=O)O[C@@H](CC(C)C)c1ccccc1   3.0
CC[C@@H](Cc1ccc(C)cc1)OC(C)=O   0.0
C=C[C@@H](OC/C=C/C(C)C)c1ccco1  70.0
COC(=O)CC(C)(C)Cc1ccccc1        5.2

C6H6FNO (±0.19 kcal/mol)

isomer                 ΔH relative to the lowest isomer listed (kcal/mol)
N#C[C@@H](C=O)/C=C\CF  2.3
N#C[C@@H](C=O)/C=C/CF  0.0

C12H20N4 (±0.3 kcal/mol)

isomer                                ΔH relative to the lowest isomer listed (kcal/mol)
c1n[nH]c(C[C@@]23CCCC[C@H]2CCNC3)n1   0.0
c1n[nH]c(C[C@@]23CCCC[C@@H]2CCNC3)n1  5.4

C14H23N3O4S (±0.9 kcal/mol)

isomer                                                   ΔH relative to the lowest isomer listed (kcal/mol)
CCO[C@@H]1C[C@H](C)[C@@H](OC)C[C@@H]1NS(=O)(=O)c1cncnc1  0.0
CCOc1noc(/C=N/[C@@H]2CC[C@@H](S(C)(=O)=O)N2)c1C(C)C      26.9

C14H17N5OS (±0.9 kcal/mol)

isomer                                        ΔH relative to the lowest isomer listed (kcal/mol)
Cc1cnncc1S[C@@H]1C[C@@H]2c3ocnc3N[C@@H]2CCN1  62.2
N#C[C@@H](N)c1nncnc1SC#CC1(CCO)CCCC1          88.7
CC(C)c1c(NC(=O)c2ccncn2)ccnc1SCN              0.0

C5H8ClNO (±0.4 kcal/mol)

isomer                   ΔH relative to the lowest isomer listed (kcal/mol)
N#C[C@@H](Cl)CCCO        9.0
C[C@@H]1C(=O)N[C@H]1CCl  0.0
C=C[C@@H](Cl)OC(C)=N     15.7
CCCC(=O)/N=C\Cl          4.0
ClC/C=N/C[C@@H]1CO1      41.3

C7H11NO4 (±0.5 kcal/mol)

isomer                       ΔH relative to the lowest isomer listed (kcal/mol)
N[C@@H](C(=O)OCC(=O)O)C1CC1  2.4
C=CCOC(=O)[C@@H](N)OC(C)=O   0.0

C5H7NO3 (±0.19 kcal/mol)

isomer                             ΔH relative to the lowest isomer listed (kcal/mol)
CC(=O)[C@@H]1C[C@H]1[N+](=O)[O-]   0.0
CC(=O)[C@@H]1C[C@@H]1[N+](=O)[O-]  5.3